Calculated reaction thermochemistry (isolated molecules, 298.15 K, machine-learned potential, ±0.7 kcal/mol)

reaction: ΔH (kcal/mol) | Gibbs energy of reaction (kcal/mol) | log10 K
- COC(=O)CC(=O)NCC(C)C + water, O → CC(C)CNC(=O)CC(=O)O + methanol, CO: 5.3 | 4.3 | -3.1
- COC(=O)CC(=O)NCC(C)C + methane, C → ethane, CC + CCCNC(=O)CC(=O)OC: 4.8 | 3.7 | -2.7
- COC(=O)CC(=O)NCC(N)=O + water, O → COC(=O)CC(=O)O + NCC(N)=O: 8.8 | 6.6 | -4.9
- COC(=O)CC(=O)NCC(N)=O + water, O → COC(=O)CC(=O)NCC(=O)O + ammonia, N: 3.1 | 3.5 | -2.6
- COC(=O)CC(=O)NCC1CC1 + chlorine, ClCl → COC(=O)CC(=O)NCC1(Cl)CC1 + hydrogen chloride, Cl: -31.0 | -29.8 | 21.8
- COC(=O)CC(=O)NCC1CC1 + water, O → methanol, CO + O=C(O)CC(=O)NCC1CC1: 5.1 | 4.2 | -3.0
- COC(=O)CC(=O)NCCN + chlorine, ClCl → NCCNC(=O)CC(=O)OCCl + hydrogen chloride, Cl: -26.0 | -24.8 | 18.1
- COC(=O)CC(=O)NCCN + methane, C → CCC(=O)OC + NCCNC=O: 7.3 | 4.4 | -3.2
- COC(=O)CC(=O)NCCc1ccccc1 + chlorine, ClCl → COC(=O)CC(=O)NCC(Cl)c1ccccc1 + hydrogen chloride, Cl: -30.0 | -29.5 | 21.6
- COC(=O)CC(=O)NCCc1ccccc1 + water, O → COC(=O)CC(=O)O + NCCc1ccccc1: 9.7 | 7.2 | -5.3
- COC(=O)CC(=O)NCF + methane, C → CC(=O)NCF + methyl acetate, COC(C)=O: 2.4 | -1.4 | 1.0
- COC(=O)CC(=O)NCF + water, O → methanol, CO + O=C(O)CC(=O)NCF: 5.5 | 4.1 | -3.0
- COC(=O)CC(=O)NCNC(C)=O + water, O → CC(=O)NCNC(=O)CC(=O)O + methanol, CO: 5.4 | 3.3 | -2.5
- COC(=O)CC(=O)NCNC(C)=O + methane, C → CCC(=O)NCNC(C)=O + methyl formate, COC=O: 8.9 | 5.3 | -3.9
- COC(=O)CC(=O)NCS + chlorine, ClCl → O=C(CC(=O)OCCl)NCS + hydrogen chloride, Cl: -27.2 | -26.6 | 19.5
- COC(=O)CC(=O)NCS + chlorine, ClCl → COC(=O)CC(=O)NC(S)Cl + hydrogen chloride, Cl: -25.8 | -25.6 | 18.7